Calculated geometry (gas phase, Å, at the energy minimum)

22
C6H11NO3S
H 2.4839 1.3479 2.0020
H -1.1652 2.2244 -1.4120
H 0.1971 -1.1628 2.1939
C -0.6661 -1.7274 -1.9042
H -2.4857 2.0022 -0.2589
C -0.5567 1.5965 0.5020
C 0.2547 -0.3138 1.5112
H 2.6685 -0.2908 2.7303
N -0.6896 0.5163 1.4086
H 0.3411 -2.0875 -2.0873
H -2.2881 -0.4392 -0.3845
S 1.7726 -0.3624 0.5106
C -1.5524 1.5742 -0.6311
H -2.4737 0.2125 -2.0224
O 0.2346 2.4865 0.6951
H -1.1220 -2.3312 -1.1143
O 2.0795 -1.8094 0.4131
H -1.2662 -1.8188 -2.8136
H 3.8154 0.2662 1.4847
O -0.5602 -0.3757 -1.5046
C -1.8084 0.1764 -1.1533
C 2.7869 0.3158 1.8346
SMILES: COCCC(=O)/N=C\[S@@](C)=O

18
C6H6F2N2O2
H 2.9805 -1.7826 -0.2372
H -2.8313 3.7210 0.4037
N -0.3477 3.1868 0.1943
C 0.4297 1.1639 0.0474
N -0.8462 0.9803 0.1319
O 1.4006 0.2701 -0.0634
C -2.7207 2.6431 0.3400
F 2.0411 -4.1341 0.7106
H -3.1424 2.1805 1.2295
H 0.4196 -3.5507 -0.2837
C -1.2879 2.2859 0.2212
C 1.0054 -1.0489 -0.1349
O 0.8401 2.4184 0.0739
F 1.9660 -3.9775 -1.4600
H -0.0626 -1.2090 -0.1143
C 1.5001 -3.4180 -0.3111
C 1.9224 -2.0003 -0.2238
H -3.2667 2.2710 -0.5242
SMILES: Cc1noc(O/C=C/C(F)F)n1

38
C17H19NO
C 1.7841 -3.7232 0.7144
C -0.2874 1.2559 2.1499
H -0.2291 0.2314 2.4949
N -0.9260 -1.7945 -0.9349
H 3.2064 -5.0221 -0.2405
H -2.7499 0.7884 0.2406
H 0.5549 4.0788 -1.2242
C 0.7888 -3.2416 -1.8216
H -1.0083 -1.5222 -1.9037
C 0.1903 -2.6062 -0.7259
H 0.9007 -0.1007 -0.0313
H -3.3097 -0.8351 -0.1985
C -0.3766 3.8826 1.2909
C -1.1744 -0.6561 -0.0648
C -0.2272 2.8612 0.3518
C -0.4370 2.2772 3.0765
C -0.2046 1.5331 0.7829
C 0.7073 -2.8580 0.5495
C 1.8591 -4.1047 -1.6471
O -0.1166 0.8251 -1.5561
H -1.1766 -1.0105 0.9647
C 0.6359 2.0004 -1.7903
H 0.2703 -2.3915 1.4204
H 1.6573 1.8739 -1.4126
C -2.5455 -0.0827 -0.3800
C -0.4923 3.5993 2.6439
H 2.3021 -4.5802 -2.5112
C 2.3689 -4.3538 -0.3757
C -0.0415 3.1718 -1.1096
H 0.6777 2.1283 -2.8695
H 0.4030 -3.0506 -2.8152
H -0.3910 4.9108 0.9515
H 2.1659 -3.9017 1.7103
H -2.5954 0.2244 -1.4235
H -1.0066 3.3489 -1.5892
H -0.5050 2.0449 4.1299
C -0.0635 0.3975 -0.2049
H -0.6085 4.4018 3.3583
SMILES: C[C@@H](Nc1ccccc1)[C@H]1OCCc2ccccc21

19
C7H10N2
C -0.7392 2.4716 -0.4977
H -1.1995 1.3723 1.2649
H -0.5541 -0.2010 2.5421
H -0.4131 -1.9423 2.3616
H 0.1392 -2.4433 -0.7030
C 0.7093 0.3511 -1.3339
H 1.7662 -1.9007 -0.2602
N 0.2280 -0.8647 0.7149
C -0.6683 1.3605 0.3266
H 1.0472 1.5897 -3.0376
C 0.5653 1.5155 -2.0707
H -1.3218 3.3271 -0.1790
C 0.0903 0.2495 -0.0771
H -1.7195 -1.0758 1.5351
H 0.8218 -2.8404 0.8838
N -0.1403 2.5829 -1.6867
H 1.2969 -0.4554 -1.7421
C -0.6688 -1.0247 1.8399
C 0.7605 -2.0718 0.1190
SMILES: CN(C)c1ccncc1

37
C12H21NO3
H -0.7976 2.0687 -0.5928
C -1.4971 0.5014 -2.3318
C 2.1475 -0.7331 0.4441
H 2.6451 0.0846 0.9570
H 3.3420 -2.3074 0.9480
C -0.9667 -0.7079 -1.6101
H 1.2918 1.0331 2.3152
H -1.0045 -1.4837 -2.3783
H -1.5764 2.5928 0.8823
C -0.2324 -0.6698 0.4748
C -1.3592 1.7156 0.2714
H -0.0841 0.5976 -3.9158
H 1.5895 -2.3907 -0.9052
C -0.4846 1.2620 -3.1479
H -1.6398 -2.2834 -0.2252
O -2.6812 0.7522 -2.3628
C -1.5411 -1.2031 -0.2296
H 0.9242 -2.3904 1.1936
H 0.3329 2.4672 2.0341
O 1.6501 -0.1657 -0.8033
H -2.3088 1.3126 -0.0639
H -1.6009 1.3585 2.8983
O 0.6879 -2.1938 -1.2099
N 3.0589 -1.8198 0.1071
C -0.5391 0.7409 1.1184
C 0.6888 1.5472 1.5693
H 0.9868 -1.0195 2.3088
H 1.3192 1.8230 0.7258
H 3.8908 -1.4554 -0.3390
C -1.3675 0.4304 2.3751
C 0.4090 -0.8346 -0.9014
C 0.9212 -1.3053 1.2628
H -2.4710 -0.7402 0.0833
H -0.8288 -0.2163 3.0679
H -0.9538 2.1216 -3.6164
H -2.3091 -0.0563 2.1235
H 0.3578 1.5672 -2.5274
SMILES: CC(=O)[C@@H]1C[C@@]2(C(C)(C)C)C[C@@H](N)O[C@]12O